# Calculated bond lengths and angles (isolated molecules, atoms numbered as in the SMILES, hydrogens last)

## C=C(C)/C=C\c1cccc(CC)c1

| bond | length (Å) |
| --- | --- |
| C1=C2 | 1.343 |
| C2-C3 | 1.503 |
| C2-C4 | 1.466 |
| C4=C5 | 1.344 |
| C5-C6 | 1.478 |
| C6:C7 | 1.398 |
| C7:C8 | 1.388 |
| C8:C9 | 1.392 |
| C9:C10 | 1.393 |
| C10-C11 | 1.505 |
| C11-C12 | 1.528 |
| C10:C13 | 1.395 |
| C13:C6 | 1.394 |

| angle | value (degrees) |
| --- | --- |
| C1-C2-C3 | 120.3 |
| C1-C2-C4 | 117.9 |
| C3-C2-C4 | 121.7 |
| C2-C4-C5 | 130.2 |
| C4-C5-C6 | 128.5 |
| C5-C6-C7 | 120.4 |
| C5-C6-C13 | 120.8 |
| C7-C6-C13 | 118.7 |
| C6-C7-C8 | 120.2 |
| C7-C8-C9 | 120.2 |
| C8-C9-C10 | 120.5 |
| C9-C10-C11 | 121.1 |
| C9-C10-C13 | 118.6 |
| C11-C10-C13 | 120.3 |

## C=C(C)/C=C\c1cccc(CCO)c1

| bond | length (Å) |
| --- | --- |
| C1=C2 | 1.343 |
| C2-C3 | 1.503 |
| C2-C4 | 1.467 |
| C4=C5 | 1.345 |
| C5-C6 | 1.476 |
| C6:C7 | 1.398 |
| C7:C8 | 1.388 |
| C8:C9 | 1.393 |
| C9:C10 | 1.394 |
| C10-C11 | 1.504 |
| C11-C12 | 1.526 |
| C12-O13 | 1.416 |
| C10:C14 | 1.395 |
| C14:C6 | 1.394 |

| angle | value (degrees) |
| --- | --- |
| C1-C2-C3 | 120.3 |
| C1-C2-C4 | 117.9 |
| C3-C2-C4 | 121.6 |
| C2-C4-C5 | 130.3 |
| C4-C5-C6 | 128.5 |
| C5-C6-C7 | 120.3 |
| C5-C6-C14 | 120.9 |
| C7-C6-C14 | 118.7 |
| C6-C7-C8 | 120.3 |
| C7-C8-C9 | 120.2 |
| C8-C9-C10 | 120.4 |
| C9-C10-C11 | 120.9 |
| C9-C10-C14 | 118.6 |
| C11-C10-C14 | 120.4 |

## C=C(C)/C=C/c1cccc(OC)c1

| bond | length (Å) |
| --- | --- |
| C1=C2 | 1.343 |
| C2-C3 | 1.500 |
| C2-C4 | 1.458 |
| C4=C5 | 1.345 |
| C5-C6 | 1.464 |
| C6:C7 | 1.393 |
| C7:C8 | 1.394 |
| C8:C9 | 1.382 |
| C9:C10 | 1.399 |
| C10-O11 | 1.360 |
| O11-C12 | 1.413 |
| C10:C13 | 1.387 |
| C13:C6 | 1.405 |

| angle | value (degrees) |
| --- | --- |
| C1-C2-C3 | 121.3 |
| C1-C2-C4 | 119.7 |
| C3-C2-C4 | 119.0 |
| C2-C4-C5 | 124.6 |
| C4-C5-C6 | 126.7 |
| C5-C6-C7 | 118.6 |
| C5-C6-C13 | 122.4 |
| C7-C6-C13 | 119.1 |
| C6-C7-C8 | 120.4 |
| C7-C8-C9 | 120.5 |
| C8-C9-C10 | 119.4 |
| C9-C10-O11 | 115.4 |
| C9-C10-C13 | 120.5 |
| O11-C10-C13 | 124.2 |

## C=C(C)/C=C\c1cccc(OC)c1

| bond | length (Å) |
| --- | --- |
| C1=C2 | 1.343 |
| C2-C3 | 1.502 |
| C2-C4 | 1.466 |
| C4=C5 | 1.343 |
| C5-C6 | 1.483 |
| C6:C7 | 1.391 |
| C7:C8 | 1.394 |
| C8:C9 | 1.384 |
| C9:C10 | 1.396 |
| C10-O11 | 1.360 |
| O11-C12 | 1.414 |
| C10:C13 | 1.391 |
| C13:C6 | 1.400 |

| angle | value (degrees) |
| --- | --- |
| C1-C2-C3 | 120.5 |
| C1-C2-C4 | 117.9 |
| C3-C2-C4 | 121.5 |
| C2-C4-C5 | 130.0 |
| C4-C5-C6 | 128.2 |
| C5-C6-C7 | 120.6 |
| C5-C6-C13 | 119.7 |
| C7-C6-C13 | 119.7 |
| C6-C7-C8 | 119.8 |
| C7-C8-C9 | 120.7 |
| C8-C9-C10 | 119.6 |
| C9-C10-O11 | 115.7 |
| C9-C10-C13 | 120.1 |
| O11-C10-C13 | 124.2 |

## C=C(C)/C=C/c1cccc([S@@](C)=O)c1

| bond | length (Å) |
| --- | --- |
| C1=C2 | 1.343 |
| C2-C3 | 1.500 |
| C2-C4 | 1.457 |
| C4=C5 | 1.345 |
| C5-C6 | 1.464 |
| C6:C7 | 1.398 |
| C7:C8 | 1.392 |
| C8:C9 | 1.388 |
| C9:C10 | 1.393 |
| C10-S11 | 1.792 |
| S11-C12 | 1.800 |
| S11=O13 | 1.481 |
| C10:C14 | 1.382 |
| C14:C6 | 1.402 |

| angle | value (degrees) |
| --- | --- |
| C1-C2-C3 | 121.5 |
| C1-C2-C4 | 119.4 |
| C3-C2-C4 | 119.0 |
| C2-C4-C5 | 124.7 |
| C4-C5-C6 | 125.8 |
| C5-C6-C7 | 119.1 |
| C5-C6-C14 | 122.8 |
| C7-C6-C14 | 118.2 |
| C6-C7-C8 | 121.4 |
| C7-C8-C9 | 120.1 |
| C8-C9-C10 | 118.5 |
| C9-C10-S11 | 120.2 |
| C9-C10-C14 | 121.9 |
| S11-C10-C14 | 117.8 |

## C=C(C)/C=C\c1cccc([S@@](C)=O)c1

| bond | length (Å) |
| --- | --- |
| C1=C2 | 1.337 |
| C2-C3 | 1.502 |
| C2-C4 | 1.476 |
| C4=C5 | 1.342 |
| C5-C6 | 1.473 |
| C6:C7 | 1.399 |
| C7:C8 | 1.390 |
| C8:C9 | 1.391 |
| C9:C10 | 1.388 |
| C10-S11 | 1.791 |
| S11-C12 | 1.801 |
| S11=O13 | 1.481 |
| C10:C14 | 1.387 |
| C14:C6 | 1.395 |

| angle | value (degrees) |
| --- | --- |
| C1-C2-C3 | 122.2 |
| C1-C2-C4 | 122.2 |
| C3-C2-C4 | 115.5 |
| C2-C4-C5 | 128.5 |
| C4-C5-C6 | 127.6 |
| C5-C6-C7 | 119.7 |
| C5-C6-C14 | 121.8 |
| C7-C6-C14 | 118.4 |
| C6-C7-C8 | 121.1 |
| C7-C8-C9 | 120.3 |
| C8-C9-C10 | 118.5 |
| C9-C10-S11 | 118.5 |
| C9-C10-C14 | 121.8 |
| S11-C10-C14 | 119.7 |